## Enthalpies of homolysis, computed (gas phase, 298.15 K, some bonds left out, from a machine-learned potential, ±0.02 eV)

### CC1CCCC1

bond: radicals formed | enthalpy of homolysis (eV)
- C-C: [CH3] + [CH]1CCCC1 | 3.737
- C-H: C[C]1CCCC1 + [H] | 4.107
- C-H: CC1C[CH]CC1 + [H] | 4.170
- C-H: CC1[CH]CCC1 + [H] | 4.187
- C-H: [CH2]C1CCCC1 + [H] | 4.395

### C=Cc1ccc2cc(C(C)C)oc2c1

- C-C: C=Cc1ccc2cc([CH]C)oc2c1 + [CH3] | 3.180
- C-H: C=Cc1ccc2cc([C](C)C)oc2c1 + [H] | 3.541
- C-H: [CH2]C(C)c1cc2ccc(C=C)cc2o1 + [H] | 4.439
- C-H: C=[C]c1ccc2cc(C(C)C)oc2c1 + [H] | 4.468
- C-H: [CH]=Cc1ccc2cc(C(C)C)oc2c1 + [H] | 4.808
- C-C: C=Cc1ccc2c[c]oc2c1 + C[CH]C | 4.828
- C-H: C=Cc1[c]cc2cc(C(C)C)oc2c1 + [H] | 4.880
- C-H: C=Cc1c[c]c2cc(C(C)C)oc2c1 + [H] | 4.909
- C-H: C=Cc1[c]c2oc(C(C)C)cc2cc1 + [H] | 4.968
- C-C: [CH]=C + CC(C)c1cc2cc[c]cc2o1 | 5.041
- C-H: C=Cc1ccc2[c]c(C(C)C)oc2c1 + [H] | 5.201

### C[Si](C)(CNC(=O)Nc1conn1)n1cnnn1

- C-N: C[Si](C)(CN[C]=O)n1cnnn1 + [NH]c1conn1 | 3.568
- C-Si: C[Si](C)n1cnnn1 + [CH2]NC(=O)Nc1conn1 | 3.775
- C-H: C[Si](C)([CH]NC(=O)Nc1conn1)n1cnnn1 + [H] | 3.870
- C-N: [CH2][Si](C)(C)n1cnnn1 + [NH]C(=O)Nc1conn1 | 3.879
- C-Si: [CH3] + C[Si](CNC(=O)Nc1conn1)n1cnnn1 | 4.120
- C-N: C[Si](C)(C[NH])n1cnnn1 + O=[C]Nc1conn1 | 4.154
- N-H: C[Si](C)(C[N]C(=O)Nc1conn1)n1cnnn1 + [H] | 4.267
- C-H: [CH2][Si](C)(CNC(=O)Nc1conn1)n1cnnn1 + [H] | 4.395
- C-N: C[Si](C)(CNC([NH])=O)n1cnnn1 + [c]1conn1 | 5.016
- C-H: C[Si](C)(CNC(=O)Nc1conn1)n1[c]nnn1 + [H] | 5.229
- N-Si: C[Si](C)CNC(=O)Nc1conn1 + C1=NN=N[N]1 | 5.321

### C=COCCC(C)=O

- C-O: C=C[O] + [CH2]CC(C)=O | 2.863
- C-C: [CH2]OC=C + [CH2]C(C)=O | 3.612
- C-C: [CH2]COC=C + C[C]=O | 3.657
- C-C: C=COCC[C]=O + [CH3] | 3.699
- C-H: C=COC[CH]C(C)=O + [H] | 4.045
- C-H: [CH2]C(=O)CCOC=C + [H] | 4.179
- C-H: C=CO[CH]CC(C)=O + [H] | 4.217
- C-O: [CH]=C + CC(=O)CC[O] | 4.402
- C-H: C=[C]OCCC(C)=O + [H] | 4.767
- C-H: [CH]=COCCC(C)=O + [H] | 4.909

### O=[N+]([O-])c1cnon1

- C-N: O=[N+][O-] + [c]1cnon1 | 2.951
- C-H: O=[N+]([O-])c1[c]non1 + [H] | 5.298

### SCC=CC1CCC1

- C-S: [SH] + [CH2]C=CC1CCC1 | 2.611
- C-H: S[CH]C=CC1CCC1 + [H] | 3.564
- C-H: SCC=C[C]1CCC1 + [H] | 3.697
- S-H: [S]CC=CC1CCC1 + [H] | 3.798
- C-C: [CH2]S + [CH]=CC1CCC1 | 4.140
- C-H: SCC=CC1C[CH]C1 + [H] | 4.350
- C-H: SCC=CC1[CH]CC1 + [H] | 4.363
- C-C: [CH]=CCS + [CH]1CCC1 | 4.457
- C-H: SC[C]=CC1CCC1 + [H] | 4.698
- C-H: SCC=[C]C1CCC1 + [H] | 4.712

### COC(=O)C1CCC1c1ccc(N)cc1

- C-H: COC(=O)C1CC[C]1c1ccc(N)cc1 + [H] | 3.739
- C-O: [CH3] + Nc1ccc(C2CCC2C([O])=O)cc1 | 3.784
- N-H: COC(=O)C1CCC1c1ccc([NH])cc1 + [H] | 3.908
- C-H: COC(=O)[C]1CCC1c1ccc(N)cc1 + [H] | 4.087
- C-C: CO[C]=O + Nc1ccc(C2[CH]CC2)cc1 | 4.134
- C-H: [CH2]OC(=O)C1CCC1c1ccc(N)cc1 + [H] | 4.305
- C-O: C[O] + Nc1ccc(C2CCC2[C]=O)cc1 | 4.336
- C-H: COC(=O)C1C[CH]C1c1ccc(N)cc1 + [H] | 4.339
- C-H: COC(=O)C1[CH]CC1c1ccc(N)cc1 + [H] | 4.399
- C-N: COC(=O)C1CCC1c1cc[c]cc1 + [NH2] | 4.511
- C-C: COC(=O)C1[CH]CC1 + Nc1cc[c]cc1 | 4.576
- C-H: COC(=O)C1CCC1c1[c]cc(N)cc1 + [H] | 4.850
- C-H: COC(=O)C1CCC1c1c[c]c(N)cc1 + [H] | 4.901

### COC(=O)c1cscc1C1CC1

- C-O: [CH3] + [O]C(=O)c1cscc1C1CC1 | 3.782
- C-H: [CH2]OC(=O)c1cscc1C1CC1 + [H] | 4.294
- C-H: COC(=O)c1cscc1[C]1CC1 + [H] | 4.295
- C-O: C[O] + O=[C]c1cscc1C1CC1 | 4.315
- C-H: COC(=O)c1cscc1C1[CH]C1 + [H] | 4.702
- C-C: CO[C]=O + [c]1cscc1C1CC1 | 4.743
- C-C: COC(=O)c1[c]csc1 + [CH]1CC1 | 5.014
- C-H: COC(=O)c1cs[c]c1C1CC1 + [H] | 5.111
- C-H: COC(=O)c1[c]scc1C1CC1 + [H] | 5.131